**Calculated proton affinities (isolated molecules, 298.15 K, ±2 kJ/mol)**

CC(C)CCCCCS:

ion formed,atom,proton affinity (kJ/mol)
CC(C)CCCCC[SH2+],S,806

CCCCCCCS:

ion formed,atom,proton affinity (kJ/mol)
CCCCCCC[SH2+],S,805

COCCCCCBr:

ion formed,atom,proton affinity (kJ/mol)
C[OH+]CCCCCBr,O,855

COCCCCCC#N:

ion formed,atom,proton affinity (kJ/mol)
C[OH+]CCCCCC#N,O,872
COCCCCCC#[NH+],N,823

COCCCCCC=O:

ion formed,atom,proton affinity (kJ/mol)
C[OH+]CCCCCC=O,O,907

COCCCCCOC:

ion formed,atom,proton affinity (kJ/mol)
COCCCCC[OH+]C,O,912

CSCCCCCBr:

ion formed,atom,proton affinity (kJ/mol)
C[SH+]CCCCCBr,S,850

CSCCCCCC#N:

ion formed,atom,proton affinity (kJ/mol)
C[SH+]CCCCCC#N,S,840
CSCCCCCC#[NH+],N,808